Computed bond lengths and angles of C[Si](C)(C)/C=C(\O)Cc1ccccc1 (isolated molecules, atoms numbered as in the SMILES, hydrogens last):

bond: length (Å)
C1-Si2: 1.879
Si2-C3: 1.868
Si2-C4: 1.868
Si2-C5: 1.852
C5=C6: 1.341
C6-O7: 1.366
C6-C8: 1.505
C8-C9: 1.500
C9:C10: 1.394
C10:C11: 1.390
C11:C12: 1.391
C12:C13: 1.390
C13:C14: 1.391
C14:C9: 1.394

angle: value (degrees)
C1-Si2-C3: 108.6
C1-Si2-C4: 108.5
C1-Si2-C5: 112.6
C3-Si2-C4: 109.2
C3-Si2-C5: 109.0
C4-Si2-C5: 108.9
Si2-C5-C6: 130.6
C5-C6-O7: 125.2
C5-C6-C8: 126.3
O7-C6-C8: 108.5
C6-C8-C9: 114.7
C8-C9-C10: 120.6
C8-C9-C14: 120.7
C10-C9-C14: 118.7